Geometry, computed (gas phase, Å, at the energy minimum)

41
C15H19N3O2S2
C 0.818 0.354 -1.151
H -3.114 -1.286 2.648
H -3.117 -0.622 -2.784
H 1.625 2.134 -0.302
C 1.833 0.354 -2.280
C 1.861 -1.851 0.902
O 2.177 -2.830 0.258
C 0.450 -1.730 1.421
H 3.529 1.824 1.741
H -1.258 0.167 3.427
H -1.495 2.471 -2.203
H -2.607 -3.112 1.019
S 3.398 -0.085 -1.470
C -3.608 0.187 -2.251
N 0.187 -0.749 2.289
H -2.917 1.144 0.710
C 2.844 -0.744 1.201
C -1.073 -0.628 2.716
H 1.893 1.342 -2.737
C -2.672 1.160 -1.512
C -3.493 1.221 -0.210
H -4.134 2.098 -0.203
C 2.866 0.451 0.216
N -1.429 0.425 -1.197
H 4.848 1.024 0.880
H 1.608 -0.386 -3.044
C -0.516 -2.619 0.953
C -1.823 -2.465 1.384
H 3.833 -1.200 1.200
H 2.631 -0.342 2.192
H -0.225 -3.390 0.254
O -2.460 2.370 -2.142
C 3.861 1.469 0.763
N -0.414 1.052 -1.521
C -2.108 -1.447 2.286
H 3.946 2.318 0.088
H 0.563 -0.669 -0.874
H 0.900 1.061 0.910
H -4.290 0.731 -2.899
S -4.411 -0.294 -0.675
C 1.493 1.091 -0.003
SMILES: C[C@@]1(CC(=O)c2ccccn2)C[C@@H](/N=N/C2(O)CSC2)CS1